Molecules in contact (computed, isolated molecules, best geometry found, against the relaxed molecules far apart, from a machine-learned potential, ±0.004 eV)

pair: energy gained on contact (eV), closest contact
OCCN1CC1 with COC=O (methyl formate): 0.173, H···O 2.41 Å
c1ccccc1 (benzene) with C#N (hydrogen cyanide): 0.192, C···H 2.64 Å
CN(C)CCN with CC(C)=O (acetone): 0.253, H···O 2.44 Å
C1CO1 (ethylene oxide) with OO (hydrogen peroxide): 0.357, O···H 1.82 Å